**Calculated conformers (gas phase, atoms numbered as in the SMILES, hydrogens last, machine-learned potential, ±0.4 kJ/mol)**

CP(C)[C@]1(CNc2cc(NC(=O)O)cnn2)CN[C@@H](F)CCO1

| conformer | shape | energy above the lowest (kJ/mol) |
| --- | --- | --- |
| 1 | C1-P2-C4-C5 -162°; P2-C4-C5-N6 179°; C4-C5-N6-C7 -104°; C5-N6-C7-C8 26°; C8-C9-N10-C11 178° | 0.00 |
| 2 | C1-P2-C4-C5 101°; P2-C4-C5-N6 -50°; C4-C5-N6-C7 -93°; C5-N6-C7-C8 176°; C8-C9-N10-C11 -2° | 0.67 |
| 3 | C1-P2-C4-C5 -60°; P2-C4-C5-N6 171°; C4-C5-N6-C7 170°; C5-N6-C7-C8 167°; C8-C9-N10-C11 -3° | 3.93 |
| 4 | C1-P2-C4-C5 -163°; P2-C4-C5-N6 -59°; C4-C5-N6-C7 -177°; C5-N6-C7-C8 -168°; C8-C9-N10-C11 -3° | 5.25 |
| 5 | C1-P2-C4-C5 155°; P2-C4-C5-N6 50°; C4-C5-N6-C7 -149°; C5-N6-C7-C8 179°; C8-C9-N10-C11 179° | 6.27 |

CP(C)[C@]1(CO)CC[C@](/C=N\O)([Si](C)(C)C)CN1

| conformer | shape | energy above the lowest (kJ/mol) |
| --- | --- | --- |
| 1 | C1-P2-C4-C5 151°; P2-C4-C5-O6 167°; C4-C5-O6-H27 -36°; C8-C9-C10-N11 159°; C10-N11-O12-H33 -177°; P2 on C4 axial; C5 on C4 equatorial; C10 on C9 axial; Si13 on C9 equatorial; hydrogen bond O6-H···N18 2.09 Å | 0.00 |
| 2 | C1-P2-C4-C5 -80°; P2-C4-C5-O6 70°; C4-C5-O6-H27 39°; C8-C9-C10-N11 162°; C10-N11-O12-H33 -180°; hydrogen bond O6-H···N18 2.17 Å | 4.24 |
| 3 | C1-P2-C4-C5 169°; P2-C4-C5-O6 59°; C4-C5-O6-H27 -84°; C8-C9-C10-N11 161°; C10-N11-O12-H33 180° | 10.53 |
| 4 | C1-P2-C4-C5 176°; P2-C4-C5-O6 165°; C4-C5-O6-H27 -44°; C8-C9-C10-N11 166°; C10-N11-O12-H33 -179°; hydrogen bond O6-H···N18 2.15 Å | 14.84 |
| 5 | C1-P2-C4-C5 -176°; P2-C4-C5-O6 -69°; C4-C5-O6-H27 -180°; C8-C9-C10-N11 151°; C10-N11-O12-H33 -180°; P2 on C4 equatorial; C5 on C4 axial; C10 on C9 equatorial; Si13 on C9 axial | 17.76 |

CP(C)[C@]1(CO)CC[C@@](/C=N/O)([Si](C)(C)C)CN1

| conformer | shape | energy above the lowest (kJ/mol) |
| --- | --- | --- |
| 1 | C1-P2-C4-C5 -177°; P2-C4-C5-O6 64°; C4-C5-O6-H27 -57°; C8-C9-C10-N11 27°; C10-N11-O12-H33 179°; P2 on C4 equatorial; C5 on C4 axial; C10 on C9 axial; Si13 on C9 equatorial | 0.00 |
| 2 | C1-P2-C4-C5 178°; P2-C4-C5-O6 -63°; C4-C5-O6-H27 52°; C8-C9-C10-N11 -151°; C10-N11-O12-H33 -177°; P2 on C4 equatorial; C5 on C4 axial; C10 on C9 axial; Si13 on C9 equatorial | 9.38 |
| 3 | C1-P2-C4-C5 -79°; P2-C4-C5-O6 69°; C4-C5-O6-H27 41°; C8-C9-C10-N11 -129°; C10-N11-O12-H33 179°; hydrogen bond O6-H···N18 2.17 Å | 15.71 |
| 4 | C1-P2-C4-C5 178°; P2-C4-C5-O6 -178°; C4-C5-O6-H27 179°; C8-C9-C10-N11 26°; C10-N11-O12-H33 179°; P2 on C4 equatorial; C5 on C4 axial; C10 on C9 axial; Si13 on C9 equatorial | 16.29 |
| 5 | C1-P2-C4-C5 -164°; P2-C4-C5-O6 90°; C4-C5-O6-H27 52°; C8-C9-C10-N11 -136°; C10-N11-O12-H33 -179°; hydrogen bond O6-H···N18 2.17 Å | 19.25 |

CP(C)[C@]1(CO)CC[C@@](/C=N\O)([Si](C)(C)C)CN1

| conformer | shape | energy above the lowest (kJ/mol) |
| --- | --- | --- |
| 1 | C1-P2-C4-C5 -178°; P2-C4-C5-O6 64°; C4-C5-O6-H27 -57°; C8-C9-C10-N11 39°; C10-N11-O12-H33 180°; P2 on C4 equatorial; C5 on C4 axial; C10 on C9 axial; Si13 on C9 equatorial | 0.00 |
| 2 | C1-P2-C4-C5 178°; P2-C4-C5-O6 73°; C4-C5-O6-H27 -164°; C8-C9-C10-N11 40°; C10-N11-O12-H33 -179°; P2 on C4 equatorial; C5 on C4 axial; C10 on C9 axial; Si13 on C9 equatorial | 13.12 |
| 3 | C1-P2-C4-C5 79°; P2-C4-C5-O6 -71°; C4-C5-O6-H27 -180°; C8-C9-C10-N11 -159°; C10-N11-O12-H33 178°; P2 on C4 equatorial; C5 on C4 axial; C10 on C9 axial; Si13 on C9 equatorial | 18.66 |
| 4 | C1-P2-C4-C5 -170°; P2-C4-C5-O6 -57°; C4-C5-O6-H27 47°; C8-C9-C10-N11 -159°; C10-N11-O12-H33 -180° | 22.48 |
| 5 | C1-P2-C4-C5 171°; P2-C4-C5-O6 59°; C4-C5-O6-H27 -51°; C8-C9-C10-N11 -169°; C10-N11-O12-H33 178° | 27.07 |